Bonds broken and formed, computed (gas phase, 298.15 K, bond dissociation enthalpies in kcal/mol, ±0.5 kcal/mol):

CC(C)(C)c1ccnc(F)n1 + Br → Fc1nccc(Br)n1 + CC(C)C: ΔH 10.8 kcal/mol
  broken: C-C in CC(C)(C)c1ccnc(F)n1 97.5, Br-H in Br 87.2
  formed: C-Br in Fc1nccc(Br)n1 77.1, C-H in CC(C)C 96.8

C=Cc1ccc(S)cn1 + Cl → C=Cc1ccc(Cl)cn1 + S: ΔH 3.5 kcal/mol
  broken: C-S in C=Cc1ccc(S)cn1 88.4, Cl-H in Cl 103.0
  formed: C-Cl in C=Cc1ccc(Cl)cn1 97.0, S-H in S 90.9